**Bonds broken and formed (calculated, gas phase, 298.15 K, bond dissociation enthalpies in kcal/mol, from a machine-learned potential, ±0.5 kcal/mol)**

Nc1ccnc(O)c1 + Cl → Nc1ccnc(Cl)c1 + O; broken C-O in Nc1ccnc(O)c1 115.3, Cl-H in Cl 103.0; formed C-Cl in Nc1ccnc(Cl)c1 93.2, O-H in O 118.6; ΔH 218.3 - 211.8 = 6.5 kcal/mol

O=CCCCF + BrBr → Br + O=CCC(Br)CF; broken H-C in O=CCCCF 100.6, Br-Br in BrBr 46.0; formed H-Br in Br 87.2, C-Br in O=CCC(Br)CF 69.8; ΔH 146.6 - 157.0 = -10.4 kcal/mol